Distorted molecules: calculated positions (bohr) and forces (hartree/bohr, ±0.00018); atoms in the order of the SMILES, hydrogens last

CC(=O)N[C@@H]1C=C[C@@H](OC(C)=O)C=C1

Energy above the relaxed shape: 0.1003 hartree

C1: at (7.019, 3.851, -4.586); force (0.0002, -0.0003, 0.0003)
C2: at (5.402, 3.831, -2.237); force (0.0006, 0.0001, -0.0015)
O3: at (5.338, 5.609, -0.776); force (-0.0001, 0.0002, 0.0001)
N4: at (4.021, 1.693, -1.861); force (0.0002, 0.0026, 0.0000)
C5: at (2.184, 1.511, 0.184); force (0.0228, 0.0173, -0.0001)
C6: at (2.042, -1.167, 1.083); force (0.1579, 0.1180, -0.0055)
C7: at (-0.074, -1.952, 0.869); force (-0.1122, -0.2691, 0.0687)
C8: at (-2.546, -1.527, 0.141); force (-0.0515, 0.0578, -0.0310)
O9: at (-4.432, -1.694, 2.129); force (0.0112, 0.0002, 0.0005)
C10: at (-5.475, -3.991, 2.466); force (0.0008, -0.0067, -0.0005)
C11: at (-7.377, -3.935, 4.565); force (-0.0002, 0.0005, -0.0002)
O12: at (-4.916, -5.825, 1.238); force (-0.0019, 0.0023, 0.0006)
C13: at (-2.449, 1.182, -0.627); force (-0.0257, 0.0152, -0.0109)
C14: at (-0.332, 2.542, -0.613); force (0.0009, -0.0002, 0.0003)
H15: at (8.877, 4.568, -4.094); force (0.0001, 0.0001, 0.0000)
H16: at (6.178, 5.147, -5.944); force (-0.0001, 0.0002, -0.0001)
H17: at (7.201, 1.995, -5.452); force (-0.0001, 0.0002, 0.0001)
H18: at (3.938, 0.396, -3.246); force (0.0001, 0.0000, -0.0004)
H19: at (2.942, 2.711, 1.684); force (-0.0004, 0.0016, -0.0008)
H20: at (3.792, -1.992, 1.745); force (-0.0078, -0.0060, 0.0009)
H21: at (-0.072, -4.468, 1.717); force (-0.0023, 0.0656, -0.0216)
H22: at (-3.223, -2.700, -1.415); force (0.0064, -0.0029, 0.0027)
H23: at (-8.352, -5.734, 4.648); force (0.0002, 0.0001, -0.0002)
H24: at (-6.408, -3.583, 6.345); force (0.0002, 0.0001, 0.0000)
H25: at (-8.712, -2.401, 4.267); force (0.0000, -0.0001, 0.0001)
H26: at (-4.220, 2.020, -1.218); force (0.0004, 0.0035, -0.0012)
H27: at (-0.347, 4.498, -1.212); force (0.0000, -0.0004, -0.0001)

C#C[C@H]1NC(=O)[C@H]1N

Energy above the relaxed shape: 0.1334 hartree

C1: at (-3.848, -1.635, -2.680); force (-0.4053, -0.0830, -0.1035)
C2: at (-1.935, -1.156, -2.091); force (0.3029, 0.0595, 0.0918)
C3: at (0.712, -0.875, -1.485); force (0.0100, 0.0746, 0.0395)
N4: at (1.551, 1.929, -1.847); force (-0.0071, -0.1042, 0.0084)
C5: at (1.745, 2.595, 0.551); force (-0.0491, -0.3063, -0.1086)
O6: at (2.102, 4.282, 1.584); force (0.0569, 0.2982, 0.1732)
C7: at (1.482, -0.406, 1.415); force (-0.0137, 0.0023, -0.0247)
N8: at (-0.402, -1.280, 3.216); force (0.0628, 0.0072, 0.0263)
H9: at (-6.261, -2.019, -3.114); force (0.0981, 0.0142, 0.0149)
H10: at (1.830, -2.151, -2.461); force (0.0225, -0.0227, -0.0191)
H11: at (1.294, 2.619, -3.438); force (-0.0095, 0.0555, -0.0751)
H12: at (3.349, -1.167, 1.953); force (-0.0085, 0.0017, -0.0083)
H13: at (-1.968, -0.411, 2.789); force (-0.0349, 0.0170, -0.0001)
H14: at (0.357, -0.508, 4.887); force (-0.0253, -0.0141, -0.0147)